## Reaction enthalpies from bond strengths, calculated (gas phase, 298.15 K, bond dissociation enthalpies in kcal/mol, ±0.5 kcal/mol)

CNc1ncns1 + chlorine, ClCl -> CNc1nc(Cl)ns1 + hydrogen chloride, Cl
Broken: C-H in CNc1ncns1 112.2, Cl-Cl in chlorine, ClCl 57.8
Formed: C-Cl in CNc1nc(Cl)ns1 95.2, H-Cl in hydrogen chloride, Cl 103.0
ΔH = 170.0 - 198.2 = -28.2 kcal/mol

CNc1ncon1 + chlorine, ClCl -> Clc1ncon1 + CNCl
Broken: C-N in CNc1ncon1 112.7, Cl-Cl in chlorine, ClCl 57.8
Formed: C-Cl in Clc1ncon1 99.1, N-Cl in CNCl 59.5
ΔH = 170.5 - 158.6 = 11.9 kcal/mol